Isomers (computed, gas phase, 298.15 K):

**C8H16O (±1.7 kJ/mol)**

isomer	enthalpy above the lowest of these (kJ/mol)
CC[C@H]1CCC[C@@H]1OC	67
CO[C@H]1CCCC[C@@H]1C	41
CO[C@H]1CCC[C@@H](C)C1	41
CC[C@H]1CCC[C@@H]1CO	33
CC(C)[C@H]1CCC[C@H]1O	19
C[C@H]1CCCC[C@@H]1CO	12
CC[C@H]1CCCC[C@@H]1O	2
CC[C@H]1CCC[C@@H](O)C1	0

**C14H16O2 (±1.1 kJ/mol)**

isomer	enthalpy above the lowest of these (kJ/mol)
Cc1ccc([C@H](O)/C=C\C(=O)C2CC2)cc1	1
Cc1ccc([C@H](O)/C=C/C(=O)C2CC2)cc1	0

**C11H23NO2 (±3 kJ/mol)**

isomer	enthalpy above the lowest of these (kJ/mol)
CCCO[C@H]1CNCCC[C@H](OC)C1	232
C[C@H](CC(C)(C)C)OC(=O)CN(C)C	106
C[C@H](CN(C)C)OC(=O)CC(C)(C)C	87
CC(C)CNC(=O)[C@H](CO)C(C)(C)C	43
CC(C)(C)COC(=O)[C@H](N)C(C)(C)C	37
CC(C)(C)CNC(=O)OCC(C)(C)C	0

**C6H10O2 (±0.8 kJ/mol)**

isomer	enthalpy above the lowest of these (kJ/mol)
O[C@H]1O[C@H]1C1CCC1	4
O[C@H]1O[C@@H]1C1CCC1	0